# Calculated geometry (isolated molecules, Å, at the energy minimum)

## COC(=O)[C@@H]1N[C@H]1OC(C)=O, C6H9NO4

Rotational constants (GHz): 3.414, 0.465, 0.441

20
C6H9NO4
H 3.387 2.495 1.749
C 2.408 2.497 2.219
H -2.720 -3.272 -0.965
C 0.830 -0.248 0.393
O -1.341 -1.050 -0.374
N 0.978 -0.862 -0.940
H 1.837 3.346 1.852
O 1.944 1.748 -0.260
O -1.849 -0.834 -2.557
C 1.555 1.027 0.626
H 2.496 2.529 3.298
C -0.251 -0.206 -0.611
H 1.538 -0.243 -1.521
H -0.499 0.726 -1.096
H -3.708 -1.987 -0.283
O 1.719 1.273 1.928
C -2.077 -1.325 -1.486
H -3.835 -2.378 -2.021
H 0.753 -0.936 1.220
C -3.166 -2.301 -1.172

## COC(=O)[C@@H]1N[C@H]1S, C4H7NO2S

Rotational constants (GHz): 4.651, 0.808, 0.748

15
C4H7NO2S
C -0.350 1.661 -0.986
N 0.080 2.191 0.292
C -0.057 -0.298 0.566
H -1.371 1.311 -1.061
O -1.131 -0.264 1.118
S 0.278 2.571 -2.383
H -0.057 -2.376 2.133
O 0.712 -1.385 0.477
C 0.157 -2.560 1.085
H 1.608 0.800 -0.366
C 0.562 0.869 -0.111
H 0.083 1.596 -3.278
H -0.671 2.059 0.965
H -0.759 -2.846 0.576
H 0.914 -3.327 0.974

## COC(=O)[C@@H]1N[C@H]1[N+](=O)[O-], C4H6N2O4

Rotational constants (GHz): 3.289, 0.668, 0.648

16
C4H6N2O4
N 1.209 1.601 2.154
H -0.486 1.812 0.893
O 1.294 2.820 2.148
C 0.086 1.036 1.374
N -0.536 -0.119 1.951
O 1.960 0.829 2.717
O -1.614 -0.172 -0.688
C -0.460 -0.488 -0.534
C 0.274 -0.294 0.749
H 1.214 -0.805 0.889
C -0.327 -1.230 -2.737
H -1.518 -0.112 1.683
H 0.421 -1.695 -3.367
O 0.313 -1.038 -1.464
H -1.194 -1.873 -2.624
H -0.637 -0.272 -3.144

## COC(=O)[C@@H]1N[C@@H]1[Si](C)(C)C, C7H15NO2Si

Rotational constants (GHz): 1.537, 0.628, 0.568

26
C7H15NO2Si
C 2.322 0.728 0.184
C -0.805 -0.840 -1.618
C -1.683 -3.225 1.003
H 2.828 1.243 1.003
H -2.688 -3.593 1.171
H 0.008 1.434 2.462
H -1.453 1.165 1.515
H -1.695 -0.996 -2.208
C -0.403 0.885 1.613
H -1.005 -4.042 0.772
Si 0.552 1.296 0.062
H 2.868 0.952 -0.734
H 1.187 -0.823 -1.852
H -0.349 -0.178 1.847
O 0.432 -1.990 0.065
H -0.534 3.492 -0.326
H 0.946 3.684 0.612
C -0.625 -1.770 -0.478
C 0.494 3.142 -0.221
N 0.388 -0.437 -2.350
H 1.034 3.415 -1.129
O -1.782 -2.333 -0.114
H 2.379 -0.344 0.369
H -1.316 -2.693 1.877
C -0.269 0.555 -1.469
H -0.831 1.275 -2.057

## COC(=O)[C@@H]1N[C@H]1[Si](C)(C)C, C7H15NO2Si

Rotational constants (GHz): 1.849, 0.454, 0.431

26
C7H15NO2Si
N -0.482 0.375 -1.741
Si -1.499 0.284 0.917
C 0.550 -0.411 -1.078
H 4.264 -0.789 -2.543
H -2.506 -1.375 -0.598
C -2.783 1.633 0.823
C -0.156 0.677 -0.327
H 0.318 -1.448 -0.884
H 4.675 -1.787 -1.120
H 0.462 1.559 -0.181
H -3.149 -1.553 1.038
C -0.732 0.225 2.618
H -1.552 -2.185 0.651
C 4.148 -0.907 -1.469
H -1.487 0.035 3.382
H -3.595 1.452 1.528
H 0.015 -0.568 2.684
H -2.351 2.607 1.055
C 1.954 -0.121 -1.464
C -2.243 -1.363 0.461
H 4.515 -0.014 -0.970
H -0.241 1.168 2.865
H -3.210 1.684 -0.179
O 2.317 0.899 -1.999
H -0.005 1.054 -2.329
O 2.771 -1.130 -1.141

## COC(=O)[C@@H]1N[C@@H]1c1ccc(C(F)(F)F)cc1, C11H10F3NO2

Rotational constants (GHz): 0.903, 0.234, 0.215

27
C11H10F3NO2
C 0.060 -2.464 -0.216
N -1.324 -1.770 -2.195
H 0.993 -3.688 2.598
F 0.679 4.898 0.088
H 1.826 2.162 -1.321
C -0.765 2.169 0.862
C -1.725 -0.877 -1.119
C -1.439 1.051 0.395
C 0.231 0.729 -1.301
H 0.636 0.180 -2.138
H -2.797 -0.729 -1.073
F 2.443 3.733 0.484
C -1.281 -2.282 -0.828
C -0.946 0.313 -0.683
C 1.231 -3.224 1.649
O 1.096 -2.119 -0.731
H 1.882 -3.863 1.059
F 0.958 4.003 2.023
H -2.025 -3.016 -0.559
C 1.127 3.798 0.711
O -0.027 -3.048 0.982
H 1.712 -2.262 1.798
H -0.363 -1.574 -2.464
H -1.149 2.727 1.703
C 0.415 2.565 0.241
C 0.910 1.850 -0.841
H -2.358 0.741 0.876